Calculated reaction thermochemistry (isolated molecules, 298.15 K, machine-learned potential, ±0.7 kcal/mol):

| reaction | reaction enthalpy (kcal/mol) |
| --- | --- |
| C#CC1CC(C)C(=O)O1 + formaldehyde, C=O = C#CC1CC(C=O)C(=O)O1 + methane, C | -8.2 |
| C#CC1CC(C(O)O)C(=O)O1 = C#CC1CC(C=O)C(=O)O1 + water, O | 11.0 |
| C#CC1CC(C(O)C#N)C(=O)O1 = C#CC1CC(C=O)C(=O)O1 + hydrogen cyanide, C#N | 15.4 |
| C#CC1CC(Cl)(C=O)C(=O)O1 + hydrogen chloride, Cl = C#CC1CC(C=O)C(=O)O1 + chlorine, ClCl | 25.2 |
| C#CC1CC(C=NO)C(=O)O1 + water, O = C#CC1CC(C=O)C(=O)O1 + hydroxylamine, NO | 13.3 |
| C#CC1CC(C=NC)C(=O)O1 + water, O = C#CC1CC(C=O)C(=O)O1 + methylamine, CN | 6.5 |
| C#CC1CC(C(O)OC)C(=O)O1 = C#CC1CC(C=O)C(=O)O1 + methanol, CO | 15.8 |
| C=CC1CC(C=O)C(=O)O1 = C#CC1CC(C=O)C(=O)O1 + hydrogen, [H][H] | 44.1 |